**Conformers of COC(=O)CCc1ccccc1N (computed, gas phase, atoms numbered as in the SMILES, hydrogens last, machine-learned potential, ±0.4 kJ/mol)**

conformer: shape, ΔE (kJ/mol)
- 1: C1-O2-C3-O4 1°; O2-C3-C5-C6 -176°; C3-C5-C6-C7 -116°; C5-C6-C7-C8 -113°; C11-C12-N13-H25 -22°; hydrogen bond N13-H···O4 2.19 Å, 0.0
- 2: C1-O2-C3-O4 -1°; O2-C3-C5-C6 152°; C3-C5-C6-C7 -71°; C5-C6-C7-C8 102°; C11-C12-N13-H25 149°, 0.5
- 3: C1-O2-C3-O4 0°; O2-C3-C5-C6 -148°; C3-C5-C6-C7 70°; C5-C6-C7-C8 -102°; C11-C12-N13-H25 -149°, 0.5
- 4: C1-O2-C3-O4 2°; O2-C3-C5-C6 -142°; C3-C5-C6-C7 -153°; C5-C6-C7-C8 -108°; C11-C12-N13-H25 -154°, 0.7
- 5: C1-O2-C3-O4 -4°; O2-C3-C5-C6 -116°; C3-C5-C6-C7 75°; C5-C6-C7-C8 95°; C11-C12-N13-H25 31°, 1.0